**Computed conformers (isolated molecules, atoms numbered as in the SMILES, hydrogens last, ±0.004 eV)**

**COC(=O)N(C(C)=O)c1[nH]c(S(C)(=O)=O)cc1C(=O)NC=O**

conformer: shape, ΔE (eV)
1: C1-O2-C3-O4 -9°; O2-C3-N5-C6 174°; C3-N5-C6-C7 -5°; C3-N5-C9-N10 116°; N10-C11-S12-C13 -95°, 0.000
2: C1-O2-C3-O4 -3°; O2-C3-N5-C6 -13°; C3-N5-C6-C7 5°; C3-N5-C9-N10 -108°; N10-C11-S12-C13 -93°, 0.078
3: C1-O2-C3-O4 -2°; O2-C3-N5-C6 -16°; C3-N5-C6-C7 0°; C3-N5-C9-N10 -88°; N10-C11-S12-C13 94°, 0.090
4: C1-O2-C3-O4 2°; O2-C3-N5-C6 175°; C3-N5-C6-C7 2°; C3-N5-C9-N10 -118°; N10-C11-S12-C13 -94°, 0.099

**C=CCCOC(=O)COC(F)(F)F**

1: C1-C2-C3-C4 -116°; C2-C3-C4-O5 62°; C3-C4-O5-C6 -97°; C4-O5-C6-O7 -6°; O5-C6-C8-O9 -179°, 0.000
2: C1-C2-C3-C4 -117°; C2-C3-C4-O5 62°; C3-C4-O5-C6 -98°; C4-O5-C6-O7 -6°; O5-C6-C8-O9 173°, 0.005
3: C1-C2-C3-C4 -120°; C2-C3-C4-O5 -63°; C3-C4-O5-C6 177°; C4-O5-C6-O7 2°; O5-C6-C8-O9 14°, 0.017
4: C1-C2-C3-C4 -118°; C2-C3-C4-O5 63°; C3-C4-O5-C6 -177°; C4-O5-C6-O7 -3°; O5-C6-C8-O9 -17°, 0.026
5: C1-C2-C3-C4 -123°; C2-C3-C4-O5 63°; C3-C4-O5-C6 88°; C4-O5-C6-O7 2°; O5-C6-C8-O9 27°, 0.032

**O=C(O)C(=O)/C=C/[C@H](O)CF**

1: O1-C2-O3-H12 180°; O1-C2-C4-O5 -180°; C2-C4-C6-C7 180°; C6-C7-C8-O9 2°; C7-C8-O9-H16 -175°; hydrogen bond O3-H···O5 2.00 Å, 0.000
2: O1-C2-O3-H12 180°; O1-C2-C4-O5 -180°; C2-C4-C6-C7 -179°; C6-C7-C8-O9 -2°; C7-C8-O9-H16 -73°; hydrogen bond O3-H···O5 2.00 Å, 0.032
3: O1-C2-O3-H12 180°; O1-C2-C4-O5 -179°; C2-C4-C6-C7 2°; C6-C7-C8-O9 -2°; C7-C8-O9-H16 -76°; hydrogen bond O3-H···O5 1.93 Å, 0.034
4: O1-C2-O3-H12 -180°; O1-C2-C4-O5 179°; C2-C4-C6-C7 -180°; C6-C7-C8-O9 -142°; C7-C8-O9-H16 -171°; hydrogen bond O3-H···O5 2.01 Å, 0.047
5: O1-C2-O3-H12 -180°; O1-C2-C4-O5 180°; C2-C4-C6-C7 -178°; C6-C7-C8-O9 -119°; C7-C8-O9-H16 -74°; hydrogen bond O3-H···O5 2.01 Å, 0.075

**N=C(CC(F)(F)F)[N+](=O)[O-]**

1: N1-C2-C3-C4 -91°; C2-C3-C4-F5 -177°; N1-C2-N8-O9 7°, 0.000
2: N1-C2-C3-C4 -95°; C2-C3-C4-F5 -56°; N1-C2-N8-O9 -149°, 0.203

**C=C(C)C(=O)C(=O)C#N**

1: C1-C2-C4-O5 171°; C2-C4-C6-O7 -34°, 0.000
2: C1-C2-C4-O5 -15°; C2-C4-C6-O7 -30°, 0.092

**CC[C@H]1C[C@H](/C=N/O)[C@H](Br)N1[C@H](B(O)O)[C@H](C=O)OC#N**

1: C1-C2-C3-C4 76°; C4-C5-C6-N7 20°; C6-N7-O8-H32 177°; C9-N11-C12-B13 59°; N11-C12-B13-O14 3°, 0.000
2: C1-C2-C3-C4 -56°; C4-C5-C6-N7 15°; C6-N7-O8-H32 179°; C9-N11-C12-B13 -178°; N11-C12-B13-O14 -93°; hydrogen bond O14-H···O19 2.10 Å, 0.036
3: C1-C2-C3-C4 -62°; C4-C5-C6-N7 125°; C6-N7-O8-H32 -180°; C9-N11-C12-B13 61°; N11-C12-B13-O14 -180°, 0.080
4: C1-C2-C3-C4 74°; C4-C5-C6-N7 17°; C6-N7-O8-H32 178°; C9-N11-C12-B13 -142°; N11-C12-B13-O14 -17°; hydrogen bond O15-H···O18 2.02 Å, 0.172
5: C1-C2-C3-C4 80°; C4-C5-C6-N7 18°; C6-N7-O8-H32 178°; C9-N11-C12-B13 -83°; N11-C12-B13-O14 -38°, 0.227